# Computed conformers (gas phase, atoms numbered as in the SMILES, hydrogens last, ±0.4 kJ/mol)

## C=C[C@@H]1C=C(C(F)(F)F)C1

conformer  shape                                relative energy (kJ/mol)
1          C1-C2-C3-C4 -130°; C4-C5-C6-F7 122°  0.0
2          C1-C2-C3-C4 -4°; C4-C5-C6-F7 120°    1.1

## CC(=O)NCNc1cccc(Br)c1

conformer  shape                                                                     relative energy (kJ/mol)
1          C1-C2-N4-C5 -176°; C2-N4-C5-N6 65°; N4-C5-N6-C7 61°; C5-N6-C7-C8 -154°    0.0
2          C1-C2-N4-C5 177°; C2-N4-C5-N6 -120°; N4-C5-N6-C7 84°; C5-N6-C7-C8 -12°    8.0
3          C1-C2-N4-C5 -177°; C2-N4-C5-N6 121°; N4-C5-N6-C7 -84°; C5-N6-C7-C8 -167°  8.7
4          C1-C2-N4-C5 -178°; C2-N4-C5-N6 122°; N4-C5-N6-C7 -83°; C5-N6-C7-C8 -169°  9.0
5          C1-C2-N4-C5 -178°; C2-N4-C5-N6 67°; N4-C5-N6-C7 177°; C5-N6-C7-C8 162°    11.1

## CC(=O)N[C@@]1(C)CC[C@@H](O)[C@@H](/N=N/c2ccc(S(N)(=O)=O)[nH]2)C1

conformer  shape                                                                                                                                                                                                             relative energy (kJ/mol)
1          C1-C2-N4-C5 179°; C2-N4-C5-C6 62°; C8-C9-O10-H36 -178°; C9-C11-N12-N13 10°; N12-N13-C14-C15 -179°; N4 on C5 equatorial; C6 on C5 axial; O10 on C9 axial; N12 on C11 equatorial; hydrogen bond O10-H···N13 2.08 Å  0.0
2          C1-C2-N4-C5 178°; C2-N4-C5-C6 63°; C8-C9-O10-H36 167°; C9-C11-N12-N13 -139°; N12-N13-C14-C15 1°; N4 on C5 equatorial; C6 on C5 axial; O10 on C9 axial; N12 on C11 equatorial; hydrogen bond O10-H···N12 2.26 Å    5.3
3          C1-C2-N4-C5 177°; C2-N4-C5-C6 62°; C8-C9-O10-H36 167°; C9-C11-N12-N13 -133°; N12-N13-C14-C15 4°; N4 on C5 equatorial; C6 on C5 axial; O10 on C9 axial; N12 on C11 equatorial; hydrogen bond O10-H···N12 2.26 Å    5.5
4          C1-C2-N4-C5 178°; C2-N4-C5-C6 62°; C8-C9-O10-H36 167°; C9-C11-N12-N13 -137°; N12-N13-C14-C15 3°; N4 on C5 equatorial; C6 on C5 axial; O10 on C9 axial; N12 on C11 equatorial; hydrogen bond O10-H···N12 2.27 Å    5.9
5          C1-C2-N4-C5 -179°; C2-N4-C5-C6 -62°; C8-C9-O10-H36 171°; C9-C11-N12-N13 -141°; N12-N13-C14-C15 -1°; N4 on C5 equatorial; C6 on C5 axial; O10 on C9 axial; N12 on C11 equatorial                                   7.7